Pair of linked rings of single atoms of C and Mg, C12Mg12, computed

Start (Å):
Mg 4.18 -0.01 -0.08
Mg 3.47 1.99 -0.00
Mg 1.97 3.36 -0.06
Mg 0.10 4.01 0.07
Mg -2.09 3.59 0.04
Mg -3.51 2.05 0.01
Mg -3.92 -0.04 -0.01
Mg -3.50 -2.00 -0.03
Mg -2.07 -3.56 -0.03
Mg 0.12 -4.06 0.08
Mg 1.93 -3.39 -0.02
Mg 3.51 -1.98 0.07
C 8.43 0.08 0.02
C 7.70 -0.05 2.02
C 6.17 -0.12 3.47
C 4.18 -0.05 3.93
C 2.10 0.01 3.61
C 0.65 0.01 2.02
C 0.25 -0.07 -0.12
C 0.67 0.12 -1.98
C 2.17 0.05 -3.63
C 4.25 -0.02 -4.06
C 6.25 0.00 -3.45
C 7.59 -0.05 -2.06

Relaxed: C12Mg12
Energy released: 1778 kcal/mol, ±2%

Heated to 2200 K, 1.5 ps at each temperature: C12Mg7 and 5 Mg

Spiral of single atoms of O and P, P14O15

Start (Å):
O -0.39 0.94 -0.08
P -1.54 -0.05 -0.00
O -1.17 -1.48 -0.09
P 0.16 -2.34 -0.09
O 1.62 -2.10 -0.00
P 2.74 -0.94 0.01
O 3.01 0.65 -0.06
P 2.60 2.09 0.12
O 1.52 3.27 0.03
P 0.04 3.81 0.02
O -1.51 3.66 -0.03
P -2.91 2.95 0.05
O -3.92 1.85 0.03
P -4.47 0.30 0.03
O -4.62 -1.26 -0.03
P -4.17 -2.76 -0.03
O -3.11 -3.99 0.05
P -1.64 -4.88 -0.12
O -0.28 -5.26 -0.04
P 1.33 -5.31 -0.06
O 2.83 -4.68 -0.01
P 4.12 -4.02 -0.00
O 5.20 -2.84 0.00
P 5.84 -1.30 -0.05
O 6.17 0.37 0.01
P 5.95 1.85 0.06
O 5.45 3.32 0.01
P 4.57 4.75 0.06
O 3.45 5.77 0.05

Relaxed: P14O15
Energy released: 3162 kJ/mol, ±2%

Relaxed positions (Å):
O -0.38 0.32 -2.07
P -1.26 -0.45 -1.19
O -0.68 -1.74 -0.50
P 0.87 -2.42 -0.70
O 1.41 -2.32 0.83
P 2.56 -1.33 1.50
O 1.59 -0.31 2.38
P 1.49 1.14 1.59
O 0.01 1.05 0.91
P -1.09 2.31 1.11
O -1.00 2.99 -0.36
P 0.20 3.11 -1.49
O -0.33 3.91 -2.59
P -3.24 -0.12 -0.84
O -3.56 -1.42 0.19
P -3.11 -1.67 1.72
O -2.18 -0.64 2.18
P -0.17 -4.39 -0.61
O 1.05 -5.47 -0.79
P 2.60 -5.79 -0.91
O 3.20 -4.25 -0.82
P 4.50 -3.47 -1.42
O 4.53 -2.15 -0.80
P 2.74 0.28 -0.09
O 4.21 0.84 0.52
P 4.90 2.26 0.17
O 3.55 3.23 0.07
P 2.85 4.18 1.19
O 1.58 4.66 0.64

Heated to 2200 K, 1.5 ps at each temperature: P10O10 and P4O5

Spring of single atoms of H and O, H12O13

Start (Å):
O 1.64 0.04 -0.03
H 1.29 0.90 0.29
O 0.36 1.59 0.49
H -0.61 1.42 0.62
O -1.18 0.81 0.81
H -1.52 -0.24 1.07
O -1.16 -1.15 1.24
H -0.30 -1.56 1.40
O 0.80 -1.44 1.68
H 1.37 -0.75 1.90
O 1.56 0.19 2.02
H 1.10 1.17 2.27
O 0.20 1.49 2.53
H -0.81 1.33 2.63
O -1.50 0.73 2.90
H -1.34 -0.45 3.19
O -0.93 -1.14 3.32
H -0.11 -1.64 3.70
O 0.99 -1.23 3.75
H 1.43 -0.37 3.89
O 1.46 0.51 4.27
H 0.87 1.35 4.38
O -0.21 1.50 4.64
H -1.01 1.13 4.86
O -1.54 0.26 5.02

Relaxed: H2O3, 3 H2O2, H2O (water), HO2 and HO
Energy released: 929 kcal/mol, ±2%

Wheel of single atoms of Be and O, Be13O14

Start (Å):
O 4.73 0.10 0.01
Be 4.36 1.55 -0.08
O 3.53 2.85 -0.02
Be 2.38 4.05 -0.05
O 0.72 4.40 -0.10
Be -0.67 4.48 -0.10
O -2.46 4.03 -0.01
Be -3.46 2.99 0.10
O -4.29 1.65 -0.03
Be -4.68 -0.02 -0.05
O -4.28 -1.65 0.04
Be -3.51 -3.00 -0.01
O -2.39 -4.06 -0.10
Be -0.75 -4.48 -0.03
O 0.82 -4.36 -0.04
Be 2.28 -3.95 0.03
O 3.38 -2.97 -0.00
Be 4.28 -1.52 0.02
O -3.15 -0.06 0.02
Be -1.59 0.06 -0.00
O 0.12 0.01 -0.06
Be 1.56 0.07 0.06
O 3.21 0.05 -0.04
Be 0.04 -3.20 0.03
O 0.04 -1.53 -0.02
Be 0.03 1.48 0.02
O 0.03 3.19 -0.00

Relaxed: Be13O14
Energy released: 39.9 eV, ±2%